# Geometry (calculated, gas phase, Å, at the energy minimum)

## C[S@](=O)[C@@H]1C[N@@]1CF, C4H8FNOS

Rotational constants (GHz): 3.629, 1.047, 0.938

16
C[S@](=O)[C@@H]1C[N@@]1CF
C 0.528 2.055 0.913
S -1.149 1.435 0.763
H -1.472 -1.881 -0.912
H -0.727 0.430 -1.437
C -1.191 -1.257 -0.075
C -0.738 0.119 -0.399
N 0.212 -0.874 0.051
C 1.141 -1.376 -0.905
H -1.689 -1.413 0.871
H 0.502 2.876 1.625
H 1.452 -2.374 -0.608
H 1.148 1.240 1.281
O -1.483 0.791 2.052
F 0.610 -1.481 -2.192
H 0.868 2.411 -0.059
H 1.991 -0.701 -0.969

## O=[N+]([O-])c1ccc(C(O)(O)CCO)cc1, C9H11NO5

Rotational constants (GHz): 1.873, 0.257, 0.244

26
O=[N+]([O-])c1ccc(C(O)(O)CCO)cc1
C -0.574 -1.016 -1.065
H 2.152 -0.434 -0.275
H -1.530 -1.500 -2.941
H 2.984 -1.327 1.876
C 2.991 -0.257 1.671
H 1.907 1.150 0.460
H -1.204 1.757 0.770
C -2.214 0.352 -2.121
H 0.032 -1.910 -1.038
O 0.594 -1.713 1.409
O -3.802 1.614 -3.217
H 0.842 0.490 2.796
C -2.148 1.283 -1.099
H -0.251 -1.960 1.794
O 0.077 0.396 2.211
H 3.968 0.025 1.273
C -1.272 1.054 -0.045
O -3.176 -0.248 -4.129
O 2.723 0.479 2.870
H 3.304 0.163 3.563
H -2.772 2.162 -1.136
C 1.917 0.078 0.659
C -0.484 -0.095 -0.021
C 0.512 -0.334 1.101
N -3.134 0.590 -3.240
C -1.442 -0.800 -2.125

## Cc1cccc(NC(=O)CN(C)C)c1, C11H16N2O

Rotational constants (GHz): 1.536, 0.331, 0.289

30
Cc1cccc(NC(=O)CN(C)C)c1
H 0.852 1.166 4.468
C -1.982 -0.269 3.366
C 1.463 -1.584 -2.570
C -1.894 -0.675 0.993
H -3.430 -1.421 2.276
H 1.581 -0.034 -4.759
H -0.014 0.702 -4.498
H 1.531 -1.734 -1.493
H 0.737 1.216 1.987
N -0.126 0.197 -0.356
N 0.694 -0.379 -2.856
H -0.569 -0.278 -1.132
H 0.123 -1.042 -4.749
C -0.714 0.070 0.911
H -2.310 -1.120 0.099
C -2.520 -0.841 2.217
H 0.965 -2.447 -3.008
O 1.748 1.464 0.039
H -2.473 -0.405 4.320
H 2.482 -1.522 -2.976
C 0.597 -0.175 -4.292
H 0.889 1.682 -2.643
H -0.524 0.597 5.420
C -0.810 0.478 3.292
C 1.016 0.843 -0.709
C -0.235 1.132 4.517
H -0.593 2.158 4.609
C 1.300 0.770 -2.205
H 2.390 0.809 -2.327
C -0.174 0.645 2.060

## N#CC[C@H](Br)COc1ccccc1, C10H10BrNO

Rotational constants (GHz): 1.239, 0.255, 0.237

23
N#CC[C@H](Br)COc1ccccc1
C -0.354 -0.913 0.322
H 1.006 0.868 -1.160
C -1.422 -3.439 -0.152
H 0.113 -3.623 -1.636
C 0.340 3.162 0.290
H 1.062 -1.401 -1.231
H 2.087 0.166 0.068
C 0.214 -1.728 -0.650
N -0.445 3.350 -2.200
C -0.098 3.280 -1.100
O 0.099 0.340 0.630
C 1.222 0.813 -0.090
H 1.775 2.140 1.505
H -2.835 -2.945 1.391
Br 3.086 2.871 -0.455
H -1.836 -4.419 -0.337
C -1.454 -1.353 1.058
H -0.495 2.789 0.884
C -1.982 -2.610 0.819
H -1.875 -0.698 1.806
C -0.330 -2.992 -0.878
C 1.507 2.196 0.454
H 0.616 4.147 0.660

## CS(=O)(=O)[C@H]1C[C@H](N)N[C@H](CCC[C@H]2CCCSC2)N1, C13H27N3O2S2

Rotational constants (GHz): 0.621, 0.102, 0.096

47
CS(=O)(=O)[C@H]1C[C@H](N)N[C@H](CCC[C@H]2CCCSC2)N1
S -2.104 0.744 -3.958
C -0.888 -1.704 2.382
O -2.939 1.642 -3.206
H -1.445 -1.476 3.296
C 3.289 -2.023 3.654
C 0.580 -1.911 2.753
C -0.379 0.786 -3.351
H 2.177 -1.001 5.159
C -1.993 1.369 -5.610
C 1.227 -0.610 3.249
H 3.087 0.068 4.109
H -2.216 -0.512 1.195
C -0.454 -0.845 0.024
N -0.153 1.499 -0.572
O -2.456 -0.649 -4.038
H 0.488 -0.041 3.820
H 0.129 -3.885 3.519
H -0.813 0.366 1.754
H -1.504 2.684 -1.563
H 1.120 -2.259 1.868
H 0.631 -0.913 0.144
H -3.011 1.351 -5.993
H 0.183 0.453 -4.227
H -1.290 -2.646 1.998
H 0.125 4.513 -1.706
H -1.622 2.390 -5.589
C -0.419 2.554 -1.537
H 4.231 -2.090 4.194
H -1.355 0.721 -6.203
C 2.469 -0.831 4.121
C -0.740 0.246 -0.989
H 3.514 -1.945 2.590
H 0.855 1.382 -0.506
N -0.185 -0.164 -2.290
H -0.785 -1.804 -0.386
N 0.301 3.733 -1.087
H -0.554 -1.066 -2.569
H 0.325 -2.654 4.765
H -1.824 0.408 -1.053
H -0.041 3.993 -0.170
H 1.159 2.196 -2.926
C -1.139 -0.597 1.361
S 2.418 -3.584 3.987
C 0.068 2.185 -2.937
H -0.268 2.924 -3.668
H 1.490 0.008 2.388
C 0.706 -3.006 3.805

## CS(=O)(=O)[C@H]1C[C@H](N)N[C@@H](CCC[C@@H]2CCCSC2)N1, C13H27N3O2S2

Rotational constants (GHz): 0.575, 0.114, 0.107

47
CS(=O)(=O)[C@H]1C[C@H](N)N[C@@H](CCC[C@@H]2CCCSC2)N1
H -1.009 0.397 1.668
C -0.257 -3.725 -0.634
C -0.283 4.661 -1.704
C -0.201 0.233 0.950
N 1.924 -3.450 0.416
H 1.909 0.627 0.855
C 1.594 4.598 -0.008
H 1.909 2.789 -2.068
C 1.667 3.070 0.057
C 1.042 0.985 1.416
C -1.054 -3.390 0.614
H 2.303 4.950 -0.764
H -0.134 2.785 1.219
H -0.561 -3.820 1.497
H 0.401 4.971 -2.498
H 0.259 6.242 -0.367
O -2.431 -5.608 0.520
S -0.457 2.863 -1.757
H -0.512 4.872 0.416
C 0.921 2.508 1.269
H 2.789 -2.926 0.422
C 1.056 -2.935 -0.630
N 0.850 -1.514 -0.369
H -3.060 -4.042 -1.667
C 1.238 2.453 -1.274
H 0.379 -1.107 -1.171
H -1.268 5.063 -1.935
H -4.527 -3.961 -0.655
H -3.462 -2.527 -0.783
C 0.212 5.151 -0.351
C 0.036 -1.257 0.806
S -2.649 -4.197 0.656
H 1.329 3.001 2.154
H -1.814 -1.757 1.527
C -3.504 -3.613 -0.774
N -1.256 -1.955 0.703
H 1.501 -3.001 -1.629
H -0.824 -3.431 -1.519
O -3.333 -3.680 1.809
H 1.227 0.726 2.460
H 1.924 5.011 0.947
H 1.292 1.365 -1.240
H 2.722 2.801 0.185
H 2.147 -4.422 0.250
H 0.602 -1.631 1.667
H -0.071 -4.798 -0.683
H -0.565 0.625 -0.003